Geometry, calculated (gas phase, Å, at the energy minimum):

24
C9H14S
C 1.237 -1.143 -1.151
H 1.501 -0.702 2.787
H -2.399 1.717 -1.274
H 0.191 -1.889 3.010
H 1.745 1.734 -0.975
C -0.472 -0.500 0.545
C 0.473 -0.842 3.114
C 0.856 -0.102 -0.128
S -0.666 0.214 2.205
H -2.583 -0.421 0.115
H 1.637 -0.117 0.641
C -1.682 1.450 -0.496
C -1.651 -0.064 -0.320
C -0.327 1.987 -0.845
H 0.399 -0.559 4.161
H -0.272 3.000 -1.226
H 1.492 -2.117 -0.745
H 1.528 -1.773 -3.136
C 0.799 1.289 -0.691
C 1.258 -0.965 -2.471
H -2.036 1.933 0.421
H 1.007 -0.011 -2.914
H -0.499 -1.584 0.674
H -1.534 -0.536 -1.298

Structure: C=C[C@H]1C=CCC[C@@H]1SC